Computed isomers of C14H16N2O2S (gas phase, 298.15 K, from a machine-learned potential, ±0.04 eV)

isomer,ΔH relative to the lowest isomer listed (eV)
O=S(=O)(Nc1cccc2ccncc12)C1CCCC1,0.000
O=S(=O)(c1ccc2nccnc2c1)C1CCCCC1,0.099
CS(=O)(=O)[C@H]1CNc2ccc3ccccc3c2NC1,0.179